Computed effects of one substituent (isolated molecules, 298.15 K, ±3 kJ/mol)

Bond dissociation enthalpy

substituent,molecule,product,bond dissociation enthalpy (kJ/mol)
propynyl,CC#CCC(=O)C(O)c1ccc(C)cc1,[CH2]C#CC + Cc1ccc(C(O)[C]=O)cc1,316
acetyl,CC(=O)CC(=O)C(O)c1ccc(C)cc1,[CH2]C(C)=O + Cc1ccc(C(O)[C]=O)cc1,340
methoxycarbonyl,COC(=O)CC(=O)C(O)c1ccc(C)cc1,[CH2]C(=O)OC + Cc1ccc(C(O)[C]=O)cc1,345
hydroxy,Cc1ccc(C(O)C(=O)CO)cc1,Cc1ccc(C(O)[C]=O)cc1 + [CH2]O,356
H,CC(=O)C(O)c1ccc(C)cc1,[CH3] + Cc1ccc(C(O)[C]=O)cc1,371
allyl,C=CCCC(=O)C(O)c1ccc(C)cc1,[CH2]CC=C + Cc1ccc(C(O)[C]=O)cc1,371

Deprotonation enthalpy

substituent,molecule,product,deprotonation enthalpy (kJ/mol)
nitroamino,CC(C)CC(O)CN[N+](=O)[O-],CC(C)CC([O-])CN[N+](=O)[O-],1459
nitro,CC(C)CC(O)C[N+](=O)[O-],CC(C)CC([O-])C[N+](=O)[O-],1495
cyano,CC(C)CC(O)CC#N,CC(C)CC([O-])CC#N,1500
hydroxymethyl,CC(C)CC(O)CCO,CC(C)CC([O-])CCO,1505
bromo,CC(C)CC(O)CBr,CC(C)CC([O-])CBr,1508
hydroxy,CC(C)CC(O)CO,CC(C)CC([O-])CO,1510
trifluoromethyl,CC(C)CC(O)CC(F)(F)F,CC(C)CC([O-])CC(F)(F)F,1520
chloro,CC(C)CC(O)CCl,CC(C)CC([O-])CCl,1526
aminomethyl,CC(C)CC(O)CCN,CC(C)CC([O-])CCN,1533
fluoro,CC(C)CC(O)CF,CC(C)CC([O-])CF,1536
ethynyl,C#CCC(O)CC(C)C,C#CCC([O-])CC(C)C,1537
tert-butyl,CC(C)CC(O)CC(C)(C)C,CC(C)CC([O-])CC(C)(C)C,1539
acetoxy,CC(=O)OCC(O)CC(C)C,CC(=O)OCC([O-])CC(C)C,1539
methylthio,CSCC(O)CC(C)C,CSCC([O-])CC(C)C,1544
methoxycarbonyl,COC(=O)CC(O)CC(C)C,COC(=O)CC([O-])CC(C)C,1544
isopropyl,CC(C)CC(O)CC(C)C,CC(C)CC([O-])CC(C)C,1547
methyl,CCC(O)CC(C)C,CCC([O-])CC(C)C,1554
dimethylamino,CC(C)CC(O)CN(C)C,CC(C)CC([O-])CN(C)C,1557
methoxy,COCC(O)CC(C)C,COCC([O-])CC(C)C,1558
H,CC(C)CC(C)O,CC(C)CC(C)[O-],1562

Hydrolysis of the C(=O)-O bond with O

substituent,molecule,product,reaction enthalpy (kJ/mol)
chloro,CC(C)C(O)C(=O)OCCl,CC(C)C(O)C(=O)O + OCCl,-3
nitro,CC(C)C(O)C(=O)OC[N+](=O)[O-],CC(C)C(O)C(=O)O + O=[N+]([O-])CO,-1
fluoro,CC(C)C(O)C(=O)OCF,CC(C)C(O)C(=O)O + OCF,-1
bromo,CC(C)C(O)C(=O)OCBr,CC(C)C(O)C(=O)O + OCBr,4
acetyl,CC(=O)COC(=O)C(O)C(C)C,CC(=O)CO + CC(C)C(O)C(=O)O,6
trifluoromethyl,CC(C)C(O)C(=O)OCC(F)(F)F,CC(C)C(O)C(=O)O + OCC(F)(F)F,7
carbamoyl,CC(C)C(O)C(=O)OCC(N)=O,CC(C)C(O)C(=O)O + NC(=O)CO,7
carboxy,CC(C)C(O)C(=O)OCC(=O)O,CC(C)C(O)C(=O)O + O=C(O)CO,7
methoxy,COCOC(=O)C(O)C(C)C,CC(C)C(O)C(=O)O + COCO,8
methylthio,CSCOC(=O)C(O)C(C)C,CC(C)C(O)C(=O)O + CSCO,8
hydroxymethyl,CC(C)C(O)C(=O)OCCO,CC(C)C(O)C(=O)O + OCCO,15
mercapto,CC(C)C(O)C(=O)OCS,CC(C)C(O)C(=O)O + OCS,15
vinyl,C=CCOC(=O)C(O)C(C)C,C=CCO + CC(C)C(O)C(=O)O,19
amino,CC(C)C(O)C(=O)OCN,CC(C)C(O)C(=O)O + NCO,19
H,COC(=O)C(O)C(C)C,CC(C)C(O)C(=O)O + CO,22
methyl,CCOC(=O)C(O)C(C)C,CC(C)C(O)C(=O)O + CCO,22
benzyl,CC(C)C(O)C(=O)OCCc1ccccc1,CC(C)C(O)C(=O)O + OCCc1ccccc1,23
ethyl,CCCOC(=O)C(O)C(C)C,CC(C)C(O)C(=O)O + CCCO,24
tert-butyl,CC(C)C(O)C(=O)OCC(C)(C)C,CC(C)(C)CO + CC(C)C(O)C(=O)O,24
isopropyl,CC(C)COC(=O)C(O)C(C)C,CC(C)C(O)C(=O)O + CC(C)CO,25